Proton affinities, computed (isolated molecules, 298.15 K, ±2 kJ/mol)

O=C(C[N+](=O)[O-])OCS:

{"ion_formed": "O=[N+]([O-])CC(=[OH+])OCS", "atom": "O", "proton_affinity_kj_per_mol": 799.4}
{"ion_formed": "O=C(C[N+](=O)[O-])OC[SH2+]", "atom": "S", "proton_affinity_kj_per_mol": 764.2}

C=CC1CC(C(N)=O)CO1:

{"ion_formed": "C=CC1CC(C(N)=[OH+])CO1", "atom": "O", "proton_affinity_kj_per_mol": 909.2}

C=CCOC(=O)C(N)N(C)C:

{"ion_formed": "C=CCOC(=O)C(N)[NH+](C)C", "atom": "N", "proton_affinity_kj_per_mol": 974.0}
{"ion_formed": "C=CCOC(=O)C([NH3+])N(C)C", "atom": "N", "proton_affinity_kj_per_mol": 934.5}

COC(=O)c1cc(-c2ccco2)no1:

{"ion_formed": "COC(=O)c1cc(-c2ccco2)[nH+]o1", "atom": "N", "proton_affinity_kj_per_mol": 881.2}
{"ion_formed": "COC(=[OH+])c1cc(-c2ccco2)no1", "atom": "O", "proton_affinity_kj_per_mol": 826.3}
{"ion_formed": "C[OH+]C(=O)c1cc(-c2ccco2)no1", "atom": "O", "proton_affinity_kj_per_mol": 742.4}

NCc1cccc(C(=O)NCC(N)=O)c1:

{"ion_formed": "NC(=O)CNC(=O)c1cccc(C[NH3+])c1", "atom": "N", "proton_affinity_kj_per_mol": 956.2}
{"ion_formed": "NCc1cccc(C(=[OH+])NCC(N)=O)c1", "atom": "O", "proton_affinity_kj_per_mol": 941.4}